# Conformers (calculated, isolated molecules, atoms numbered as in the SMILES, hydrogens last, ±0.4 kJ/mol)

## CC(C)(C)[C@@H]1COC(=O)[C@H]1[C@@H]1CO1

| conformer | shape | ΔE (kJ/mol) |
| --- | --- | --- |
| 1 | C1-C2-C5-C6 -49°; C8-C10-C11-C12 -78° | 0.0 |
| 2 | C1-C2-C5-C6 180°; C8-C10-C11-C12 159° | 2.4 |
| 3 | C1-C2-C5-C6 179°; C8-C10-C11-C12 -93° | 4.7 |

## CC(C)(C)[C@@H]1COC(=O)[C@H]1[C@H]1CO1

| conformer | shape | ΔE (kJ/mol) |
| --- | --- | --- |
| 1 | C1-C2-C5-C6 58°; C8-C10-C11-C12 -24° | 0.0 |
| 2 | C1-C2-C5-C6 58°; C8-C10-C11-C12 91° | 4.0 |
| 3 | C1-C2-C5-C6 62°; C8-C10-C11-C12 -21° | 5.7 |
| 4 | C1-C2-C5-C6 -64°; C8-C10-C11-C12 -152° | 13.0 |